Conformers of O=C(CCCl)O/N=C/c1ccc(Cl)cc1, calculated (isolated molecules, atoms numbered as in the SMILES, hydrogens last, from a machine-learned potential, ±0.004 eV):

conformer: shape | energy above the lowest (eV)
1: O1-C2-C3-C4 0°; C2-C3-C4-Cl5 180°; O1-C2-O6-N7 0°; C2-O6-N7-C8 -180°; N7-C8-C9-C10 180° | 0.000
2: O1-C2-C3-C4 0°; C2-C3-C4-Cl5 -180°; O1-C2-O6-N7 -180°; C2-O6-N7-C8 180°; N7-C8-C9-C10 0° | 0.001
3: O1-C2-C3-C4 28°; C2-C3-C4-Cl5 71°; O1-C2-O6-N7 1°; C2-O6-N7-C8 176°; N7-C8-C9-C10 -3° | 0.014
4: O1-C2-C3-C4 -11°; C2-C3-C4-Cl5 -75°; O1-C2-O6-N7 -176°; C2-O6-N7-C8 -179°; N7-C8-C9-C10 0° | 0.044
5: O1-C2-C3-C4 -138°; C2-C3-C4-Cl5 60°; O1-C2-O6-N7 -1°; C2-O6-N7-C8 175°; N7-C8-C9-C10 -180° | 0.053